Isomers (calculated, gas phase, 298.15 K, ±0.3 kcal/mol)

C9H14O5

isomer: enthalpy above the lowest of these (kcal/mol)
CCO[C@@H]1[C@H](C(=O)O)CCO[C@H]1C=O: 1.0
CCO[C@H]1[C@H](C=O)OCC[C@@H]1C(=O)O: 0.4
CCO[C@H]1[C@H](C(=O)O)CCO[C@H]1C=O: 0.4
CCO[C@H]1[C@@H](C=O)OCC[C@H]1C(=O)O: 0.0

C17H30N2O3Si

CC[C@H]1C[C@@H]([Si](C)(C)C)[C@](C)(C#N)[C@@]1(CCO)C(=O)CC(N)=O: 1.9
CC[C@H]1C[C@H]([Si](C)(C)C)[C@@](C)(C#N)[C@@]1(CCO)C(=O)CC(N)=O: 1.0
CC[C@H]1C[C@H]([Si](C)(C)C)[C@](C)(C#N)[C@@]1(CCO)C(=O)CC(N)=O: 0.8
CC[C@H]1C[C@@H]([Si](C)(C)C)[C@@](C)(C#N)[C@]1(CCO)C(=O)CC(N)=O: 0.0

C9H14O3S3

CS(=O)(=O)[C@H]1CC[C@H]2SCSC[C@@]21C=O: 1.8
CS(=O)(=O)[C@H]1CC[C@H]2SCSC[C@]21C=O: 1.7
CS(=O)(=O)[C@H]1CC[C@@H]2SCSC[C@@]12C=O: 0.9
CS(=O)(=O)[C@H]1CC[C@@H]2SCSC[C@]12C=O: 0.0

C4H5FN2O2S

CS(=O)(=O)c1cc(F)[nH]n1: 17.2
CS(=O)(=O)c1cc(F)n[nH]1: 13.4
CS(=O)(=O)c1nc(F)c[nH]1: 3.7
CS(=O)(=O)c1c[nH]c(F)n1: 0.0